Conformers of CS(=O)(=O)c1c[nH]c2cc([N+](=O)[O-])ccc12, calculated (gas phase, atoms numbered as in the SMILES, hydrogens last, ±0.4 kJ/mol)

conformer: shape | ΔE (kJ/mol)
1: C1-S2-C5-C6 -103°; C9-C10-N11-O12 0° | 0.0
2: C1-S2-C5-C6 -4°; C9-C10-N11-O12 -179° | 19.3